Calculated positions (Å), relaxed molecules. Atoms in the order of the SMILES, hydrogens last

24
C10H11ClO2
C 2.032 0.213 -2.125
C 1.727 0.608 -0.892
C 0.435 0.296 -0.194
O -0.357 -0.520 -1.044
C -1.718 -0.557 -0.674
C -2.493 0.638 -1.151
C -1.981 1.545 -1.974
Cl -2.888 2.909 -2.524
C 0.663 -0.346 1.133
C 0.276 -0.010 2.392
C 0.806 -1.019 3.259
C 1.467 -1.886 2.455
O 1.395 -1.493 1.157
H 1.345 -0.384 -2.705
H 2.982 0.478 -2.565
H 2.426 1.196 -0.310
H -0.088 1.239 0.008
H -2.129 -1.463 -1.120
H -1.821 -0.657 0.412
H -3.514 0.736 -0.805
H -0.975 1.501 -2.360
H -0.309 0.852 2.661
H 0.708 -1.086 4.328
H 2.014 -2.791 2.641

Bonds of each atom but hydrogen, with their lengths:
C1: C2 1.330, H14 1.079, H15 1.080
C2: C1 1.330, C3 1.501, H16 1.083
C3: C2 1.501, O4 1.420, C9 1.492, H17 1.097
O4: C3 1.420, C5 1.411
C5: O4 1.411, C6 1.502, H18 1.090, H19 1.095
C6: C5 1.502, C7 1.327, H20 1.082
C7: C6 1.327, Cl8 1.728, H21 1.078
Cl8: C7 1.728
C9: C3 1.492, C10 1.359, O13 1.361
C10: C9 1.359, C11 1.432, H22 1.076
C11: C10 1.432, C12 1.355, H23 1.076
C12: C11 1.355, O13 1.358, H24 1.074
O13: C9 1.361, C12 1.358

Double bonds: C1=C2, C6=C7
Aromatic bonds: C9:C10, C9:O13, C10:C11, C11:C12, C12:O13

C3 [C@@H]: H17, O4, C9 clockwise seen from C2
C6=C7 E: C5 and Cl8 on opposite sides

SMILES: C=C[C@@H](OC/C=C/Cl)c1ccco1

---

27
C11H11F3O2
O -0.415 -3.062 0.223
C -0.638 -2.287 1.121
C 0.240 -1.113 1.470
C 1.423 -1.053 0.532
O 2.263 0.017 1.009
C 3.355 0.249 0.275
F 4.154 -0.820 0.182
F 4.038 1.229 0.843
F 3.063 0.617 -0.978
C -0.590 0.187 1.509
C -1.089 0.616 0.155
C -0.359 1.524 -0.613
C -0.795 1.892 -1.881
C -1.971 1.359 -2.397
C -2.709 0.459 -1.637
C -2.270 0.091 -0.371
H -1.532 -2.405 1.761
H 0.603 -1.294 2.487
H 1.105 -0.841 -0.488
H 1.979 -1.988 0.547
H -1.434 0.034 2.185
H 0.030 0.970 1.942
H 0.557 1.940 -0.215
H -0.215 2.595 -2.463
H -2.311 1.645 -3.382
H -3.628 0.045 -2.028
H -2.855 -0.606 0.216

Bonds of each atom but hydrogen, with their lengths:
O1: C2 1.207
C2: O1 1.207, C3 1.507, H17 1.106
C3: C2 1.507, C4 1.511, C10 1.543, H18 1.095
C4: C3 1.511, O5 1.442, H19 1.089, H20 1.088
O5: C4 1.442, C6 1.336
C6: O5 1.336, F7 1.338, F8 1.323, F9 1.338
F7: C6 1.338
F8: C6 1.323
F9: C6 1.338
C10: C3 1.543, C11 1.505, H21 1.092, H22 1.089
C11: C10 1.505, C12 1.395, C16 1.395
C12: C11 1.395, C13 1.390, H23 1.082
C13: C12 1.390, C14 1.390, H24 1.081
C14: C13 1.390, C15 1.390, H25 1.081
C15: C14 1.390, C16 1.390, H26 1.081
C16: C11 1.395, C15 1.390, H27 1.083

Double bond: O1=C2
Aromatic bonds: C11:C12, C11:C16, C12:C13, C13:C14, C14:C15, C15:C16

C3 [C@@H]: H18, C4, C10 clockwise seen from C2

SMILES: O=C[C@@H](COC(F)(F)F)Cc1ccccc1

---

33
C14H17NS
C 1.383 2.019 -1.548
C 0.577 3.000 -1.949
C -0.928 2.933 -1.956
C -1.457 1.550 -1.748
C -2.139 1.172 -0.665
S -2.782 -0.450 -0.471
C -1.898 -0.906 1.076
C -2.493 -2.207 1.538
C -1.808 -3.304 1.854
C -0.407 -0.899 0.895
C 0.397 -0.114 1.715
C 1.780 -0.085 1.561
C 2.392 -0.847 0.569
N 3.783 -0.861 0.433
C 1.590 -1.639 -0.260
C 0.213 -1.657 -0.100
H 2.457 2.148 -1.564
H 1.000 1.074 -1.188
H 1.006 3.936 -2.289
H -1.290 3.324 -2.911
H -1.323 3.602 -1.187
H -1.243 0.816 -2.516
H -2.342 1.875 0.137
H -2.166 -0.134 1.804
H -3.575 -2.210 1.617
H -2.323 -4.191 2.192
H -0.729 -3.341 1.788
H -0.060 0.492 2.487
H 2.383 0.537 2.209
H 4.238 -0.027 0.765
H 4.103 -1.108 -0.489
H 2.052 -2.235 -1.036
H -0.394 -2.257 -0.764

Bonds of each atom but hydrogen, with their lengths:
C1: C2 1.331, H17 1.082, H18 1.081
C2: C1 1.331, C3 1.507, H19 1.084
C3: C2 1.507, C4 1.495, H20 1.094, H21 1.093
C4: C3 1.495, C5 1.335, H22 1.084
C5: C4 1.335, S6 1.756, H23 1.086
S6: C5 1.756, C7 1.839
C7: S6 1.839, C8 1.503, C10 1.502, H24 1.094
C8: C7 1.503, C9 1.331, H25 1.085
C9: C8 1.331, H26 1.080, H27 1.082
C10: C7 1.502, C11 1.391, C16 1.396
C11: C10 1.391, C12 1.392, H28 1.083
C12: C11 1.392, C13 1.393, H29 1.082
C13: C12 1.393, N14 1.398, C15 1.399
N14: C13 1.398, H30 1.006, H31 1.007
C15: C13 1.399, C16 1.386, H32 1.082
C16: C10 1.396, C15 1.386, H33 1.081

Double bonds: C1=C2, C4=C5, C8=C9
Aromatic bonds: C10:C11, C10:C16, C11:C12, C12:C13, C13:C15, C15:C16

C7 [C@@H]: H24, C8, C10 clockwise seen from S6
C4=C5 E: C3 and S6 on opposite sides

SMILES: C=CC/C=C/S[C@@H](C=C)c1ccc(N)cc1